Computed conformers (isolated molecules, atoms numbered as in the SMILES, hydrogens last, from a machine-learned potential, ±0.1 kcal/mol)

**C1=C[C@@H](c2cccs2)[C@H](c2ccccc2)CC1**

conformer  shape                                  energy above the lowest (kcal/mol)
1          C2-C3-C4-C5 45°; C3-C9-C10-C11 107°    0.00
2          C2-C3-C4-C5 28°; C3-C9-C10-C11 154°    0.98
3          C2-C3-C4-C5 -141°; C3-C9-C10-C11 154°  1.23

**C1=C[C@@H](c2ccncc2)[C@@H]([C@@H]2CO2)CC1**

conformer  shape                                   energy above the lowest (kcal/mol)
1          C2-C3-C4-C5 -142°; C3-C10-C11-C12 -88°  0.00
2          C2-C3-C4-C5 32°; C3-C10-C11-C12 -100°   0.00
3          C2-C3-C4-C5 39°; C3-C10-C11-C12 160°    2.04
4          C2-C3-C4-C5 -143°; C3-C10-C11-C12 143°  2.64
5          C2-C3-C4-C5 -132°; C3-C10-C11-C12 52°   2.70

**C1=C[C@@H](c2ccncc2)[C@@H]([C@H]2CO2)CC1**

conformer  shape                                    energy above the lowest (kcal/mol)
1          C2-C3-C4-C5 -148°; C3-C10-C11-C12 -135°  0.00
2          C2-C3-C4-C5 38°; C3-C10-C11-C12 102°     1.23
3          C2-C3-C4-C5 -149°; C3-C10-C11-C12 -157°  2.46
4          C2-C3-C4-C5 32°; C3-C10-C11-C12 70°      4.29

**C1=C[C@@H](c2ccncc2)[C@H]([C@@H]2CO2)CC1**

conformer  shape                                 energy above the lowest (kcal/mol)
1          C2-C3-C4-C5 29°; C3-C10-C11-C12 144°  0.00
2          C2-C3-C4-C5 51°; C3-C10-C11-C12 148°  0.67
3          C2-C3-C4-C5 77°; C3-C10-C11-C12 16°   1.22
4          C2-C3-C4-C5 57°; C3-C10-C11-C12 59°   1.76
5          C2-C3-C4-C5 32°; C3-C10-C11-C12 -74°  3.36

**C1=C[C@@H](c2ccncc2)[C@@H](c2ccncc2)CC1**

conformer  shape                                 energy above the lowest (kcal/mol)
1          C2-C3-C4-C5 36°; C3-C10-C11-C12 92°   0.00
2          C2-C3-C4-C5 24°; C3-C10-C11-C12 51°   2.25
3          C2-C3-C4-C5 140°; C3-C10-C11-C12 20°  3.90

**C1=CC[C@@H](C2CC2)CC1**

conformer  shape             energy above the lowest (kcal/mol)
1          C3-C4-C5-C6 -82°  0.00
2          C3-C4-C5-C6 92°   1.54